## Bonds broken and formed, calculated (isolated molecules, 298.15 K, bond dissociation enthalpies in kJ/mol, ±2 kJ/mol)

CCCBOC(C)=O + O → CO + CCBOC(C)=O; broken C-C in CCCBOC(C)=O 365, O-H in O 496; formed C-O in CO 384, C-H in CCBOC(C)=O 415; ΔH 861 - 799 = 62 kJ/mol